Calculated conformers (isolated molecules, atoms numbered as in the SMILES, hydrogens last, ±0.1 kcal/mol)

**C/C=N\CCCO**

conformer,shape,relative energy (kcal/mol)
1,C2-N3-C4-C5 161°; N3-C4-C5-C6 56°; C4-C5-C6-O7 -73°; C5-C6-O7-H18 45°; hydrogen bond O7-H···N3 1.99 Å,0.00
2,C2-N3-C4-C5 100°; N3-C4-C5-C6 41°; C4-C5-C6-O7 45°; C5-C6-O7-H18 -71°,1.71
3,C2-N3-C4-C5 111°; N3-C4-C5-C6 -69°; C4-C5-C6-O7 -62°; C5-C6-O7-H18 -65°,1.75
4,C2-N3-C4-C5 176°; N3-C4-C5-C6 -65°; C4-C5-C6-O7 -65°; C5-C6-O7-H18 172°,2.32

**C/C=N/CF**

conformer,shape,relative energy (kcal/mol)
1,C2-N3-C4-F5 0°,0.00
2,C2-N3-C4-F5 179°,3.95

**C/C=N/CN(C)C**

conformer,shape,relative energy (kcal/mol)
1,C2-N3-C4-N5 126°; N3-C4-N5-C6 64°,0.00
2,C2-N3-C4-N5 -124°; N3-C4-N5-C6 -64°,1.21

**C/C=N/COC(C)=O**

conformer,shape,relative energy (kcal/mol)
1,C2-N3-C4-O5 122°; N3-C4-O5-C6 -79°; C4-O5-C6-C7 175°,0.00
2,C2-N3-C4-O5 -1°; N3-C4-O5-C6 -180°; C4-O5-C6-C7 178°,0.05
3,C2-N3-C4-O5 -1°; N3-C4-O5-C6 175°; C4-O5-C6-C7 179°,0.08
4,C2-N3-C4-O5 179°; N3-C4-O5-C6 180°; C4-O5-C6-C7 180°,2.48
5,C2-N3-C4-O5 120°; N3-C4-O5-C6 74°; C4-O5-C6-C7 8°,6.24